# Computed isomers of C5H8O3S (isolated molecules, 298.15 K, machine-learned potential, ±1.7 kJ/mol)

isomer	relative enthalpy (kJ/mol)
C#CCOCS(C)(=O)=O	324
C#C[C@H](C)OS(C)(=O)=O	256
C#CCCOS(C)(=O)=O	253
CC#CCOS(C)(=O)=O	250
C[S@](=O)CC(C=O)C=O	196
C[S@](=O)[C@H](C=O)CC=O	191
C=CS(=O)(=O)CCC=O	187
O=C(O)[C@H](S)C[C@@H]1CO1	128
COC(=O)CSCC=O	87
COC(=O)COC(C)=S	87
CSC[C@H](C=O)C(=O)O	48
CC(=O)C[C@H](S)C(=O)O	0